Proton affinities (calculated, gas phase, 298.15 K, ±2 kJ/mol):

O=C(O)c1cccc(C(=O)O)c1

| ion formed | atom | proton affinity (kJ/mol) |
| --- | --- | --- |
| O=C(O)c1cccc(C(O)=[OH+])c1 | O | 814.7 |

C=C(C)C(=C)COC=CC(F)F

| ion formed | atom | proton affinity (kJ/mol) |
| --- | --- | --- |
| C=C(C)C(=C)C[OH+]C=CC(F)F | O | 779.7 |

CCC(=O)C=CCl

| ion formed | atom | proton affinity (kJ/mol) |
| --- | --- | --- |
| CCC(=[OH+])C=CCl | O | 840.3 |

C=Cc1ccc2cc(C#N)oc2c1

| ion formed | atom | proton affinity (kJ/mol) |
| --- | --- | --- |
| C=Cc1ccc2cc(C#[NH+])oc2c1 | N | 808.7 |